Geometry, calculated (isolated molecules, Å, at the energy minimum):

O=C1O[C@H](O)C[C@@H]1c1ccccc1, C10H10O3

Rotational constants (GHz): 1.523, 0.591, 0.496

23
O=C1O[C@H](O)C[C@@H]1c1ccccc1
C 1.5743 -0.1663 1.3756
C 0.0586 0.0023 1.2674
C 0.0401 -0.4041 -1.2431
O 1.0640 2.1352 1.5111
H -0.4493 -0.4781 2.1027
H 1.9918 -0.8342 0.6283
C -2.5803 -1.3235 -1.1098
C -0.6061 -0.4623 -0.0090
O 2.5258 1.4123 -0.1291
C -0.1450 1.5032 1.4627
H 2.7849 2.3294 -0.2507
H -0.1072 -0.7569 -3.3499
H -3.5996 -1.6776 -1.0505
H 2.9385 1.4911 1.8813
C -1.9212 -0.9218 0.0458
O -1.1736 2.0913 1.5896
C -0.6193 -0.8085 -2.3991
C 2.1285 1.2424 1.1976
H -2.4388 -1.5822 -3.2371
H -2.4327 -0.9574 0.9987
C -1.9292 -1.2693 -2.3369
H 1.0516 -0.0284 -1.3073
H 1.8442 -0.5365 2.3619

CC(C)c1cccc(C2CC2)c1, C12H16

Rotational constants (GHz): 1.603, 0.568, 0.478

28
CC(C)c1cccc(C2CC2)c1
C -0.3850 -0.6217 -0.5488
H 0.6182 1.4724 3.4234
H 1.4002 -2.1358 -1.9839
C -1.5569 -0.5018 -2.7656
C -0.6721 -0.4754 2.2280
H -1.4157 -0.4967 -3.8467
H 0.8601 3.7455 2.4631
H 2.8691 2.2545 2.7431
H -2.0304 0.4349 -2.4742
H 0.4380 0.1320 -2.3400
C 0.9731 2.9098 1.7900
C 0.2541 0.3716 0.1861
C 2.1680 2.0232 1.9562
H -1.9329 -2.1987 2.0269
H 0.5979 3.0726 0.7905
H -0.1927 -2.8509 -2.2235
H -2.2422 -1.3142 -2.5214
H 2.6029 1.5873 1.0689
H -0.7858 -0.4223 3.3030
H -1.6857 -2.3333 -0.4181
C -1.1781 -1.5504 0.1301
C -1.3183 -1.4758 1.5083
C 0.8033 1.5233 2.3594
C 0.1239 0.4628 1.5754
H 0.8687 1.0901 -0.3447
C 0.4395 -1.9996 -2.4785
C -0.2208 -0.6905 -2.0498
H 0.5999 -2.0130 -3.5569

CSCC(=N)OCc1ccc(C#N)cc1, C11H12N2OS

Rotational constants (GHz): 1.308, 0.208, 0.198

27
CSCC(=N)OCc1ccc(C#N)cc1
H 2.8544 0.3379 -1.8541
H 1.0484 -0.1803 -4.2547
C -2.3639 -0.6216 2.1419
H -1.0937 1.6026 -0.9456
H -3.1938 -1.3108 2.0900
H -0.1518 0.6341 4.3937
S 2.3115 -1.7445 -2.9205
H -0.1372 2.6925 0.0909
C 2.0096 -0.6816 -4.3438
C -0.3633 1.6550 -0.1420
H -2.3975 -0.1313 0.0523
N -0.2918 -0.5127 -1.6943
C -0.8532 0.9329 1.0805
H 0.6159 1.8282 2.3636
H 2.5992 -0.9718 -0.7153
C -1.7196 -0.4087 3.3609
C 2.2103 -0.5101 -1.6233
H 2.8063 0.0515 -4.4479
C -2.1687 -1.1002 4.5348
H 1.9970 -1.3227 -5.2214
C 0.8126 -0.0084 -1.3404
H -0.1049 -1.3483 -2.2456
N -2.5313 -1.6592 5.4821
C -0.2177 1.1410 2.3050
C -0.6408 0.4744 3.4440
O 0.8889 1.1158 -0.5980
C -1.9251 0.0463 1.0073

N#Cc1ccc(C[C@](O)(C#N)CCl)cc1, C11H9ClN2O

Rotational constants (GHz): 1.080, 0.264, 0.255

24
N#Cc1ccc(C[C@](O)(C#N)CCl)cc1
Cl 3.1894 -0.6792 2.4008
H -1.0251 -2.0742 0.1071
H -0.6824 1.8145 -2.9226
C -0.9972 -1.4157 -1.9265
H -0.5866 2.1463 -0.4802
C 0.7256 0.4077 2.0208
H -1.2651 1.1213 1.7904
C -0.8989 -0.3167 -2.7806
H 1.1251 -1.6969 1.9454
C -0.7520 0.9681 -2.2555
H -1.1223 -0.6195 1.9917
N -0.9986 -0.6688 -5.3473
O 0.5847 0.4818 3.4171
H 1.4670 0.4775 3.8061
C -0.7861 0.0567 -0.0151
N 1.7621 2.6527 1.0954
C -0.9552 -0.5095 -4.2011
C -0.7003 1.1487 -0.8811
C 1.5976 -0.7766 1.6125
H -1.1210 -2.4062 -2.3389
C -0.9399 -1.2214 -0.5541
H 1.7601 -0.7977 0.5395
C -0.7025 0.2433 1.4748
C 1.3218 1.6637 1.5014

C#CCOC(=O)c1cccc(C#N)c1, C11H7NO2

Rotational constants (GHz): 1.072, 0.402, 0.293

21
C#CCOC(=O)c1cccc(C#N)c1
N -0.3666 4.2287 1.7919
C -0.4987 1.9744 -2.4756
C -0.3468 3.4499 0.9351
H -0.6437 2.2969 -3.4958
C -0.2980 0.6300 -2.1923
C -0.1099 0.2142 -0.8756
H 0.0219 0.8186 1.1833
C 0.7476 -3.1876 3.5888
H 0.8609 -3.3065 4.6377
O 0.1162 -2.0788 -1.4905
C -0.3266 2.4874 -0.1292
C 0.4702 -2.9030 0.9603
C -0.1225 1.1394 0.1632
H -0.2831 -0.1125 -2.9769
C -0.5143 2.9076 -1.4476
H -0.3843 -3.4700 0.5958
H 1.3566 -3.2523 0.4338
C 0.6219 -3.0470 2.4003
H -0.6704 3.9560 -1.6553
C 0.0999 -1.2377 -0.6275
O 0.2694 -1.5078 0.6762

Nc1ccc(CC(=S)OC[N+](=O)[O-])cc1, C9H10N2O3S

Rotational constants (GHz): 1.232, 0.245, 0.228

25
Nc1ccc(CC(=S)OC[N+](=O)[O-])cc1
H 1.3199 0.9471 2.0255
H 1.0054 -3.3079 -0.4538
H -1.0158 -1.9634 -0.0575
C 1.2457 0.0131 1.4827
C -0.0618 -1.6144 0.3159
C 2.3188 -1.9474 0.5641
H 3.3161 -3.6620 0.1385
C 0.0035 -0.4136 1.0172
C 1.0772 -2.3754 0.0912
N 3.4749 -2.6805 0.2920
H -0.9275 2.6611 -2.0423
C -1.3039 1.5378 0.2280
O -1.5734 1.0026 -0.9883
N -3.0045 2.5337 -2.1447
H -1.2146 0.8821 2.2312
C -1.2268 0.4327 1.2424
C 2.3896 -0.7398 1.2622
H -1.5791 1.2587 -2.9766
C -1.6542 1.8555 -2.0751
O -3.8554 2.2339 -1.3345
O -3.1137 3.3319 -3.0592
H 4.2246 -2.5298 0.9461
H -2.1250 -0.1779 1.1418
H 3.3456 -0.3921 1.6321
S -1.0656 3.1139 0.5212